Bond dissociation enthalpy by substituent (computed, isolated molecules, 298.15 K, machine-learned potential, ±2 kJ/mol)

| substituent | molecule | product | bond dissociation enthalpy (kJ/mol) |
| --- | --- | --- | --- |
| H | C=CCS(=O)(=O)NC | C=CC[S](=O)=O + C[NH] | 313.5 |
| dimethylamino | C=CCS(=O)(=O)NCN(C)C | C=CC[S](=O)=O + CN(C)C[NH] | 316.8 |
| aminomethyl | C=CCS(=O)(=O)NCCN | C=CC[S](=O)=O + [NH]CCN | 317.8 |
| fluoro | C=CCS(=O)(=O)NCF | C=CC[S](=O)=O + [NH]CF | 318.6 |
| phenyl | C=CCS(=O)(=O)NCc1ccccc1 | C=CC[S](=O)=O + [NH]Cc1ccccc1 | 319.4 |